**Calculated deprotonation enthalpies (isolated molecules, 298.15 K, ±2 kJ/mol)**

CNCc1nnon1:

ion formed,atom,deprotonation enthalpy (kJ/mol)
C[N-]Cc1nnon1,N,1569.4

CNN(CC(N)=O)c1nnon1:

ion formed,atom,deprotonation enthalpy (kJ/mol)
CNN(CC([NH-])=O)c1nnon1,N,1448.5
C[N-]N(CC(N)=O)c1nnon1,N,1487.0
CNN([CH-]C(N)=O)c1nnon1,C,1495.8

CNNc1nnc(C(CCl)S(C)(=O)=O)nc1Br:

ion formed,atom,deprotonation enthalpy (kJ/mol)
CN[N-]c1nnc(C(CCl)S(C)(=O)=O)nc1Br,N,1377.7
CNNc1nnc([C-](CCl)S(C)(=O)=O)nc1Br,C,1386.8
[CH2-]S(=O)(=O)C(CCl)c1nnc(NNC)c(Br)n1,C,1478.2
C[N-]Nc1nnc(C(CCl)S(C)(=O)=O)nc1Br,N,1490.1